Electron affinities of radicals (calculated, isolated molecules, 298.15 K, ±2 kJ/mol):

radical,anion,electron affinity (kJ/mol)
[O]CCC1CC=CC(=O)C1,O=C1C=CCC(CC[O-])C1,219.4
O=C1[CH]C(CCO)CC=C1,O=C1C=CCC(CCO)[CH-]1,177.9
[S]c1cc(C2CCC2)no1,[S-]c1cc(C2CCC2)no1,270.1
[CH2]C(=O)NN1CCC(F)CC1=O,[CH2-]C(=O)NN1CCC(F)CC1=O,200.8
CC(=O)[N]N1CCC(F)CC1=O,CC(=O)[N-]N1CCC(F)CC1=O,271.7
CC(=O)NN1CCC(F)[CH]C1=O,CC(=O)NN1CCC(F)[CH-]C1=O,243.0